Deprotonation enthalpies (computed, gas phase, 298.15 K, from a machine-learned potential, ±0.02 eV)

Cc1cc2c(o1)NCC2:

ion formed,atom,deprotonation enthalpy (eV)
Cc1cc2c(o1)[N-]CC2,N,15.792

CS(=O)(=O)C1CC1CC(=O)O:

ion formed,atom,deprotonation enthalpy (eV)
CS(=O)(=O)C1CC1CC(=O)[O-],O,14.393
CS(=O)(=O)C1CC1[CH-]C(=O)O,C,15.273
[CH2-]S(=O)(=O)C1CC1CC(=O)O,C,15.506
CS(=O)(=O)[C-]1CC1CC(=O)O,C,15.764

CC(=O)Nc1ccc([N+](=O)[O-])nc1:

ion formed,atom,deprotonation enthalpy (eV)
CC(=O)[N-]c1ccc([N+](=O)[O-])nc1,N,14.304
[CH2-]C(=O)Nc1ccc([N+](=O)[O-])nc1,C,15.210

CC(=O)c1cn[nH]n1:

ion formed,atom,deprotonation enthalpy (eV)
CC(=O)c1cn[n-]n1,N,14.431
[CH2-]C(=O)c1cn[nH]n1,C,15.667

CC(C)(C)c1c(S)cccc1Cc1ccccc1:

ion formed,atom,deprotonation enthalpy (eV)
CC(C)(C)c1c([S-])cccc1Cc1ccccc1,S,14.580

CN(C)c1cccc(C(=O)OCCN)c1:

ion formed,atom,deprotonation enthalpy (eV)
CN(C)c1cccc(C(=O)OCC[NH-])c1,N,16.912

OCC1=CC(c2ccccc2)C1:

ion formed,atom,deprotonation enthalpy (eV)
[O-]CC1=CC(c2ccccc2)C1,O,16.069